# Tautomers (calculated, gas phase, 298.15 K, ±3 kJ/mol)

tautomer A                           tautomer B                           ΔH (A to B) (kJ/mol)  ΔG (A to B) (kJ/mol)  B at equilibrium (%)
CC(=O)COC(=O)C1=CC=CC(=S)C1          CC(=O)COC(=O)c1cccc(S)c1             -102.2                -102.1                >99
CC(O)=COC(=O)C1=CC=CC(=S)C1          CC(=O)COC(=O)c1cccc(S)c1             -139.7                -139.8                >99
CC(O)=COC(=O)c1cccc(S)c1             CC(=O)COC(=O)c1cccc(S)c1             -36.9                 -37.3                 >99
C=C(O)COC(=O)c1cccc(S)c1             CC(=O)COC(=O)c1cccc(S)c1             -39.4                 -43.5                 >99
C=C(O)COC(=O)c1cccc([N+](=O)[O-])c1  CC(=O)COC(=O)c1cccc([N+](=O)[O-])c1  -41.8                 -45.8                 >99
CC(O)=COC(=O)c1cccc([N+](=O)[O-])c1  CC(=O)COC(=O)c1cccc([N+](=O)[O-])c1  -40.5                 -41.0                 >99
C=C(O)COC(=O)c1ccccc1                CC(=O)COC(=O)c1ccccc1                -38.8                 -42.3                 >99
CC(O)=COC(=O)c1ccccc1                CC(=O)COC(=O)c1ccccc1                -36.7                 -36.2                 >99